**Vibrations (calculated, gas phase, harmonic)**

C=Cc1cc(F)ccc1O[C@@]1(C)CCNC[C@]1(Br)CCO, C16H21BrFNO2

Harmonic vibrations (cm^-1): 24, 50, 53, 82, 95, 117, 128, 158, 172, 177, 195, 199, 217, 227, 262, 270, 302, 318, 338, 364, 379, 392, 402, 404, 450, 460, 476, 492, 510, 529, 540, 558, 566, 585, 615, 624, 686, 706, 732, 766, 789, 798, 849, 864, 874, 893, 920, 930, 936, 952, 965, 978, 980, 1006, 1023, 1025, 1040, 1069, 1076, 1093, 1107, 1125, 1141, 1147, 1173, 1176, 1194, 1215, 1225, 1240, 1255, 1273, 1283, 1292, 1311, 1314, 1335, 1342, 1358, 1376, 1391, 1413, 1416, 1430, 1448, 1459, 1464, 1477, 1479, 1488, 1492, 1509, 1510, 1514, 1524, 1528, 1626, 1659, 1678, 2942, 2961, 3028, 3042, 3055, 3059, 3076, 3090, 3096, 3100, 3126, 3135, 3150, 3152, 3185, 3204, 3210, 3219, 3245, 3554, 3736
Zero-point energy: 9.512 eV
Entropy at 298.15 K (vibrations below 60 cm^-1 counted as 60): 604.2 J/(mol K)
Rotational constants (GHz): 0.387, 0.180, 0.164

C=Cc1cc(N)c(S)c(C)c1C#C[C@@H]1CC[C@@H]1NC(C)=O, C17H20N2OS

Harmonic vibrations (cm^-1): 12, 33, 36, 43, 56, 65, 75, 88, 104, 112, 117, 143, 156, 182, 209, 212, 245, 266, 284, 313, 323, 338, 356, 368, 416, 422, 444, 450, 467, 507, 510, 527, 567, 580, 591, 608, 621, 640, 652, 689, 699, 725, 732, 769, 798, 876, 886, 910, 925, 936, 939, 955, 981, 983, 1016, 1023, 1026, 1039, 1055, 1060, 1063, 1095, 1107, 1110, 1141, 1186, 1205, 1227, 1238, 1258, 1265, 1266, 1269, 1294, 1308, 1326, 1348, 1370, 1375, 1408, 1417, 1451, 1463, 1476, 1483, 1484, 1492, 1496, 1502, 1511, 1557, 1598, 1627, 1658, 1676, 1748, 2278, 2674, 3040, 3054, 3066, 3079, 3089, 3105, 3120, 3135, 3139, 3144, 3144, 3150, 3150, 3157, 3173, 3238, 3535, 3603, 3650
Zero-point energy: 9.074 eV
Entropy at 298.15 K (vibrations below 60 cm^-1 counted as 60): 660.8 J/(mol K)
Rotational constants (GHz): 0.495, 0.142, 0.124

C=Cc1cc(/N=N/c2ccncn2)ccc1Cl, C12H9ClN4

Harmonic vibrations (cm^-1): 21, 41, 60, 78, 87, 130, 177, 185, 227, 240, 262, 335, 372, 385, 429, 440, 480, 530, 550, 567, 586, 633, 680, 683, 710, 760, 782, 798, 848, 861, 921, 928, 942, 962, 982, 990, 1005, 1016, 1021, 1066, 1071, 1086, 1142, 1181, 1185, 1214, 1235, 1270, 1295, 1318, 1328, 1337, 1418, 1441, 1459, 1494, 1504, 1531, 1605, 1612, 1614, 1646, 1678, 3154, 3183, 3189, 3197, 3201, 3209, 3227, 3236, 3248
Zero-point energy: 5.163 eV
Entropy at 298.15 K (vibrations below 60 cm^-1 counted as 60): 509.9 J/(mol K)
Rotational constants (GHz): 1.249, 0.159, 0.143